Calculated bond dissociation enthalpies of CS(=O)(=O)c1ccc(C(F)(F)F)s1 (isolated molecules, 298.15 K, ±2 kJ/mol)

{"bond": "C-H", "radicals_formed": "CS(=O)(=O)c1[c]cc(C(F)(F)F)s1 + hydrogen atom ([H])", "bond_dissociation_enthalpy_kj_per_mol": 493}
{"bond": "C-H", "radicals_formed": "CS(=O)(=O)c1c[c]c(C(F)(F)F)s1 + hydrogen atom ([H])", "bond_dissociation_enthalpy_kj_per_mol": 491}
{"bond": "C-F", "radicals_formed": "CS(=O)(=O)c1ccc([C](F)F)s1 + fluorine atom ([F])", "bond_dissociation_enthalpy_kj_per_mol": 484}
{"bond": "C-C", "radicals_formed": "CS(=O)(=O)c1cc[c]s1 + F[C](F)F", "bond_dissociation_enthalpy_kj_per_mol": 466}
{"bond": "C-H", "radicals_formed": "[CH2]S(=O)(=O)c1ccc(C(F)(F)F)s1 + hydrogen atom ([H])", "bond_dissociation_enthalpy_kj_per_mol": 436}
{"bond": "C-S", "radicals_formed": "C[S](=O)=O + FC(F)(F)c1cc[c]s1", "bond_dissociation_enthalpy_kj_per_mol": 355}
{"bond": "C-S", "radicals_formed": "methyl radical ([CH3]) + O=[S](=O)c1ccc(C(F)(F)F)s1", "bond_dissociation_enthalpy_kj_per_mol": 306}